**Acidities (calculated, isolated molecules, 298.15 K, from a machine-learned potential, ±0.019 eV)**

**CC(CO)C(F)(F)F**

ion formed: atom | deprotonation enthalpy (eV)
CC(C[O-])C(F)(F)F: O | 15.897

**CC(CO)C(F)F**

CC(C[O-])C(F)F: O | 15.902

**CC(CO)C(N)=O**

CC(CO)C([NH-])=O: N | 15.172
C[C-](CO)C(N)=O: C | 15.988

**CC(CO)C1CO1**

CC(C[O-])C1CO1: O | 16.136

**CC(CO)CC(=O)O**

CC(CO)CC(=O)[O-]: O | 14.553
CC([CH-]C(=O)O)CO: C | 15.806

**CC(CO)CC=O**

CC([CH-]C=O)CO: C | 15.220
CC(C[O-])CC=O: O | 15.922

**CC(CO)CCC(=O)O**

CC(CO)CCC(=O)[O-]: O | 14.495
CC(CO)C[CH-]C(=O)O: C | 15.421

**CC(CO)N(C)C**

CC(C[O-])N(C)C: O | 16.310

**CC(CO)OC(F)(F)F**

CC(C[O-])OC(F)(F)F: O | 15.807

**CC(CO)P(C)C**

CC(C[O-])P(C)C: O | 16.063

**CC(CO)S(C)(=O)=O**

CC(C[O-])S(C)(=O)=O: O | 15.520
[CH2-]S(=O)(=O)C(C)CO: C | 15.557
C[C-](CO)S(C)(=O)=O: C | 15.806

**CC(CO)[N+](=O)[O-]**

C[C-](CO)[N+](=O)[O-]: C | 15.079
CC(C[O-])[N+](=O)[O-]: O | 15.604